Computed bonds broken and formed (isolated molecules, 298.15 K, bond dissociation enthalpies in kJ/mol, ±1.9 kJ/mol)

Nc1ncsn1 + OO → NO + Oc1ncsn1: ΔH -81.2 kJ/mol
  broken: N-C in Nc1ncsn1 467.4, O-O in OO 209.5
  formed: N-O in NO 265.9, C-O in Oc1ncsn1 492.2